Proton affinities, computed (gas phase, 298.15 K, from a machine-learned potential, ±2 kJ/mol)

Nc1cccc(NCS)c1

{"ion_formed": "Nc1cccc([NH2+]CS)c1", "atom": "N", "proton_affinity_kj_per_mol": 913.2}
{"ion_formed": "[NH3+]c1cccc(NCS)c1", "atom": "N", "proton_affinity_kj_per_mol": 895.5}

O=C(O)CNc1cccc(CO)c1

{"ion_formed": "O=C(O)C[NH2+]c1cccc(CO)c1", "atom": "N", "proton_affinity_kj_per_mol": 916.9}
{"ion_formed": "O=C(O)CNc1cccc(C[OH2+])c1", "atom": "O", "proton_affinity_kj_per_mol": 843.0}